Computed forces (±0.009 eV/Å), one bond to hydrogen stretched or pressed. Atoms in the order of the SMILES, hydrogens last

molecule	bond	relaxed length (Å)	length (Å)	force on H, away from its neighbour (eV/Å)	energy above the relaxed shape (eV)
OCC/C=C/Cc1ccc(C(F)(F)F)cc1	C9–H27	1.079	0.950	6.748	0.386
C=C(CO/C=C/CC)c1ccc(C(F)(F)F)cc1	C7–H25	1.093	1.311	-3.778	0.510
C#CC[C@@H]1CC(=O)OC1=O	C5–H15	1.086	1.196	-2.732	0.167
COC(=O)[C@@H]1CC[C@@H]1[SiH3]	C7–H16	1.087	1.412	-4.459	0.985